Relaxed molecules: calculated positions (Å); atoms in the order of the SMILES, hydrogens last

atom x y z
C1 -2.676 0.799 0.323
C2 -1.733 0.650 -0.603
C3 -0.817 -0.531 -0.668
N4 0.571 -0.087 -0.677
C5 1.306 -0.482 0.275
C6 2.726 -0.030 0.372
F7 3.525 -1.108 0.725
H8 -3.327 1.661 0.331
H9 -2.822 0.058 1.099
H10 -1.590 1.405 -1.367
H11 -1.027 -1.216 0.162
H12 -0.983 -1.067 -1.605
H13 0.948 -1.145 1.070
H14 2.838 0.728 1.149
H15 3.063 0.364 -0.583

Bonds of each atom but hydrogen, with their lengths:
C1: C2 1.330, H8 1.080, H9 1.083
C2: C1 1.330, C3 1.496, H10 1.084
C3: C2 1.496, N4 1.457, H11 1.096, H12 1.092
N4: C3 1.457, C5 1.266
C5: N4 1.266, C6 1.493, H13 1.095
C6: C5 1.493, F7 1.387, H14 1.091, H15 1.087
F7: C6 1.387

Double bonds: C1=C2, N4=C5

SMILES: C=CC/N=C/CF

atom x y z
C1 1.468 -5.419 0.607
C2 1.115 -3.960 0.632
C3 1.223 -3.219 1.808
C4 0.914 -1.867 1.829
C5 0.480 -1.204 0.676
C6 0.159 0.217 0.759
C7 -0.293 1.006 -0.236
C8 -0.586 2.402 -0.043
C9 -1.044 3.220 -1.015
C10 -1.328 4.613 -0.788
C11 -1.785 5.443 -1.747
C12 -2.056 6.818 -1.488
N13 -2.280 7.939 -1.291
C14 0.370 -1.949 -0.503
C15 0.683 -3.301 -0.520
H16 1.044 -5.939 1.465
H17 2.548 -5.558 0.640
H18 1.097 -5.897 -0.298
H19 1.552 -3.707 2.718
H20 1.005 -1.310 2.754
H21 0.303 0.669 1.735
H22 -0.456 0.603 -1.228
H23 -0.426 2.809 0.951
H24 -1.209 2.828 -2.013
H25 -1.162 5.003 0.209
H26 -1.963 5.091 -2.754
H27 0.037 -1.476 -1.416
H28 0.589 -3.855 -1.444

Bonds of each atom but hydrogen, with their lengths:
C1: C2 1.501, H16 1.089, H17 1.089, H18 1.089
C2: C1 1.501, C3 1.394, C15 1.396
C3: C2 1.394, C4 1.387, H19 1.084
C4: C3 1.387, C5 1.399, H20 1.084
C5: C4 1.399, C6 1.459, C14 1.399
C6: C5 1.459, C7 1.348, H21 1.085
C7: C6 1.348, C8 1.439, H22 1.083
C8: C7 1.439, C9 1.350, H23 1.086
C9: C8 1.350, C10 1.440, H24 1.085
C10: C9 1.440, C11 1.348, H25 1.083
C11: C10 1.348, C12 1.425, H26 1.081
C12: C11 1.425, N13 1.160
N13: C12 1.160
C14: C5 1.399, C15 1.388, H27 1.081
C15: C2 1.396, C14 1.388, H28 1.081

Double bonds: C6=C7, C8=C9, C10=C11
Triple bond: C12#N13
Aromatic bonds: C2:C3, C2:C15, C3:C4, C4:C5, C5:C14, C14:C15

SMILES: Cc1ccc(/C=C/C=C/C=C/C#N)cc1

atom x y z
C1 -1.632 0.307 1.903
O2 -1.324 1.178 0.814
C3 -1.112 0.510 -0.416
N4 -0.241 -0.611 -0.325
C5 1.135 -0.396 -0.322
C6 2.109 -1.195 -0.855
C7 3.417 -0.693 -0.600
C8 3.411 0.466 0.115
S9 1.811 0.961 0.509
C10 -2.449 0.041 -1.007
O11 -2.557 -0.918 -1.717
O12 -3.479 0.827 -0.685
H13 -2.508 -0.308 1.686
H14 -1.842 0.955 2.748
H15 -0.788 -0.340 2.130
H16 -0.717 1.299 -1.068
H17 -0.545 -1.372 -0.918
H18 1.895 -2.095 -1.410
H19 4.320 -1.170 -0.948
H20 4.247 1.072 0.419
H21 -3.147 1.479 -0.049

Bonds of each atom but hydrogen, with their lengths:
C1: O2 1.428, H13 1.092, H14 1.085, H15 1.087
O2: C1 1.428, C3 1.416
C3: O2 1.416, N4 1.423, C10 1.535, H16 1.097
N4: C3 1.423, C5 1.393, H17 1.012
C5: N4 1.393, C6 1.368, S9 1.729
C6: C5 1.368, C7 1.424, H18 1.079
C7: C6 1.424, C8 1.362, H19 1.079
C8: C7 1.362, S9 1.721, H20 1.076
S9: C5 1.729, C8 1.721
C10: C3 1.535, O11 1.198, O12 1.335
O11: C10 1.198
O12: C10 1.335, H21 0.969

Double bond: C10=O11
Aromatic bonds: C5:C6, C5:S9, C6:C7, C7:C8, C8:S9

SMILES: CO[C@@H](Nc1cccs1)C(=O)O